**Conformers (computed, isolated molecules, atoms numbered as in the SMILES, hydrogens last, ±0.1 kcal/mol)**

CS(=O)(=O)c1ccccc1NO:

| conformer | shape | energy above the lowest (kcal/mol) |
| --- | --- | --- |
| 1 | C1-S2-C5-C6 -106°; C9-C10-N11-O12 -19°; C10-N11-O12-H21 122°; hydrogen bond N11-H···O3 2.04 Å | 0.00 |
| 2 | C1-S2-C5-C6 -112°; C9-C10-N11-O12 -99°; C10-N11-O12-H21 -90°; hydrogen bond O12-H···O3 1.88 Å | 2.18 |
| 3 | C1-S2-C5-C6 96°; C9-C10-N11-O12 -138°; C10-N11-O12-H21 -100°; hydrogen bond O12-H···O3 1.95 Å | 3.09 |

C[Si](C)(C)COCOC[N+](=O)[O-]:

| conformer | shape | energy above the lowest (kcal/mol) |
| --- | --- | --- |
| 1 | C1-Si2-C5-O6 -61°; Si2-C5-O6-C7 -179°; C5-O6-C7-O8 77°; O6-C7-O8-C9 61°; C7-O8-C9-N10 -90° | 0.00 |
| 2 | C1-Si2-C5-O6 -60°; Si2-C5-O6-C7 -101°; C5-O6-C7-O8 -71°; O6-C7-O8-C9 -63°; C7-O8-C9-N10 -83° | 2.29 |
| 3 | C1-Si2-C5-O6 57°; Si2-C5-O6-C7 -101°; C5-O6-C7-O8 -77°; O6-C7-O8-C9 -61°; C7-O8-C9-N10 88° | 2.61 |
| 4 | C1-Si2-C5-O6 -176°; Si2-C5-O6-C7 -175°; C5-O6-C7-O8 175°; O6-C7-O8-C9 -56°; C7-O8-C9-N10 86° | 3.59 |

CC(=O)N[C@H]1CN(C(=O)C[C@H]2C[C@H]2O)CC[C@@H]2CCOC[C@@H]21:

| conformer | shape | energy above the lowest (kcal/mol) |
| --- | --- | --- |
| 1 | C1-C2-N4-C5 162°; C2-N4-C5-C6 -73°; C6-N7-C8-O9 -4°; N7-C8-C10-C11 -122°; C8-C10-C11-C12 -144°; C16 on C17 equatorial; C5 on C22 axial; hydrogen bond O14-H···O9 1.87 Å | 0.00 |
| 2 | C1-C2-N4-C5 -172°; C2-N4-C5-C6 -66°; C6-N7-C8-O9 -173°; N7-C8-C10-C11 -106°; C8-C10-C11-C12 -144°; C16 on C17 equatorial; C5 on C22 axial; hydrogen bond O14-H···O9 1.88 Å | 1.25 |
| 3 | C1-C2-N4-C5 -179°; C2-N4-C5-C6 83°; C6-N7-C8-O9 166°; N7-C8-C10-C11 -150°; C8-C10-C11-C12 -140°; C16 on C17 axial; C5 on C22 equatorial; hydrogen bond O14-H···O9 1.96 Å | 2.15 |
| 4 | C1-C2-N4-C5 -177°; C2-N4-C5-C6 -69°; C6-N7-C8-O9 -4°; N7-C8-C10-C11 -120°; C8-C10-C11-C12 -145°; C16 on C17 equatorial; C5 on C22 axial; hydrogen bond O14-H···O9 1.89 Å | 2.67 |
| 5 | C1-C2-N4-C5 -173°; C2-N4-C5-C6 126°; C6-N7-C8-O9 2°; N7-C8-C10-C11 171°; C8-C10-C11-C12 87°; C16 on C17 equatorial; C5 on C22 axial; hydrogen bond N4-H···O9 2.03 Å | 3.04 |

CC(=O)N[C@H]1CN(C(=O)C[C@@H]2C[C@H]2O)CC[C@@H]2CCOC[C@H]21:

| conformer | shape | energy above the lowest (kcal/mol) |
| --- | --- | --- |
| 1 | C1-C2-N4-C5 -171°; C2-N4-C5-C6 138°; C6-N7-C8-O9 2°; N7-C8-C10-C11 103°; C8-C10-C11-C12 -87°; hydrogen bond N4-H···O9 2.00 Å | 0.00 |
| 2 | C1-C2-N4-C5 179°; C2-N4-C5-C6 -65°; C6-N7-C8-O9 -172°; N7-C8-C10-C11 180°; C8-C10-C11-C12 150°; C16 on C17 equatorial; C5 on C22 equatorial | 0.02 |
| 3 | C1-C2-N4-C5 179°; C2-N4-C5-C6 -57°; C6-N7-C8-O9 -2°; N7-C8-C10-C11 -89°; C8-C10-C11-C12 27°; C16 on C17 equatorial; C5 on C22 equatorial | 1.28 |
| 4 | C1-C2-N4-C5 179°; C2-N4-C5-C6 133°; C6-N7-C8-O9 -175°; N7-C8-C10-C11 -98°; C8-C10-C11-C12 19°; C16 on C17 equatorial; C5 on C22 equatorial | 1.52 |
| 5 | C1-C2-N4-C5 -177°; C2-N4-C5-C6 138°; C6-N7-C8-O9 3°; N7-C8-C10-C11 -71°; C8-C10-C11-C12 176°; C16 on C17 equatorial; C5 on C22 equatorial | 3.07 |

CC(=O)N[C@H]1CN(C(=O)C[C@@H]2C[C@H]2O)CC[C@@H]2CCOC[C@@H]21:

| conformer | shape | energy above the lowest (kcal/mol) |
| --- | --- | --- |
| 1 | C1-C2-N4-C5 178°; C2-N4-C5-C6 71°; C6-N7-C8-O9 -179°; N7-C8-C10-C11 100°; C8-C10-C11-C12 63°; C16 on C17 equatorial; C5 on C22 axial; hydrogen bond N4-H···O14 2.16 Å | 0.00 |
| 2 | C1-C2-N4-C5 -180°; C2-N4-C5-C6 83°; C6-N7-C8-O9 -170°; N7-C8-C10-C11 -177°; C8-C10-C11-C12 149°; C16 on C17 axial; C5 on C22 equatorial | 1.47 |
| 3 | C1-C2-N4-C5 -178°; C2-N4-C5-C6 73°; C6-N7-C8-O9 176°; N7-C8-C10-C11 177°; C8-C10-C11-C12 149°; C16 on C17 equatorial; C5 on C22 axial | 2.27 |
| 4 | C1-C2-N4-C5 174°; C2-N4-C5-C6 -61°; C6-N7-C8-O9 5°; N7-C8-C10-C11 -179°; C8-C10-C11-C12 149°; C16 on C17 axial; C5 on C22 equatorial | 2.42 |
| 5 | C1-C2-N4-C5 179°; C2-N4-C5-C6 116°; C6-N7-C8-O9 -4°; N7-C8-C10-C11 -176°; C8-C10-C11-C12 148°; C16 on C17 axial; C5 on C22 equatorial | 4.50 |

N#Cc1cccc(/C=C\CS)c1:

| conformer | shape | energy above the lowest (kcal/mol) |
| --- | --- | --- |
| 1 | C6-C7-C8-C9 -40°; C8-C9-C10-S11 104°; C9-C10-S11-H20 170° | 0.00 |
| 2 | C6-C7-C8-C9 -143°; C8-C9-C10-S11 -102°; C9-C10-S11-H20 -171° | 0.04 |
| 3 | C6-C7-C8-C9 -142°; C8-C9-C10-S11 -112°; C9-C10-S11-H20 51° | 0.06 |
| 4 | C6-C7-C8-C9 42°; C8-C9-C10-S11 -102°; C9-C10-S11-H20 -55° | 0.12 |
| 5 | C6-C7-C8-C9 -141°; C8-C9-C10-S11 -101°; C9-C10-S11-H20 -51° | 0.28 |